Acidities, computed (isolated molecules, 298.15 K, ±2 kJ/mol)

**O=C(CCC(=O)B(O)O)Oc1ccccc1**

ion formed,atom,deprotonation enthalpy (kJ/mol)
O=C(CCC(=O)B([O-])O)Oc1ccccc1,O,1430.8
O=C(C[CH-]C(=O)B(O)O)Oc1ccccc1,C,1442.5

**CC(=O)CCc1cccc(N(C)C)c1**

ion formed,atom,deprotonation enthalpy (kJ/mol)
CC(=O)[CH-]Cc1cccc(N(C)C)c1,C,1509.8
[CH2-]C(=O)CCc1cccc(N(C)C)c1,C,1514.9

**NCC1CN(C(=O)O)CCO1**

ion formed,atom,deprotonation enthalpy (kJ/mol)
NCC1CN(C(=O)[O-])CCO1,O,1423.3
[NH-]CC1CN(C(=O)O)CCO1,N,1621.2